Effects of one substituent, calculated (gas phase, 298.15 K, from a machine-learned potential, ±0.5 kcal/mol):

Bond dissociation enthalpy:

substituent,molecule,product,bond dissociation enthalpy (kcal/mol)
vinyl,C=CC(C)(C)CC(=O)O,C=C[C](C)CC(=O)O + [CH3],73.0
ethynyl,C#CC(C)(C)CC(=O)O,C#C[C](C)CC(=O)O + [CH3],76.7
carbamoyl,CC(C)(CC(=O)O)C(N)=O,[CH3] + C[C](CC(=O)O)C(N)=O,79.7
carboxy,CC(C)(CC(=O)O)C(=O)O,[CH3] + C[C](CC(=O)O)C(=O)O,81.0
methoxycarbonyl,COC(=O)C(C)(C)CC(=O)O,COC(=O)[C](C)CC(=O)O + [CH3],81.5
dimethylamino,CN(C)C(C)(C)CC(=O)O,C[C](CC(=O)O)N(C)C + [CH3],83.0
acetamido,CC(=O)NC(C)(C)CC(=O)O,C[C](CC(=O)O)NC(C)=O + [CH3],83.1
tert-butyl,CC(C)(C)C(C)(C)CC(=O)O,C[C](CC(=O)O)C(C)(C)C + [CH3],83.6
mercapto,CC(C)(S)CC(=O)O,[CH3] + C[C](S)CC(=O)O,84.3
cyclopropyl,CC(C)(CC(=O)O)C1CC1,[CH3] + C[C](CC(=O)O)C1CC1,84.7
isopropyl,CC(C)C(C)(C)CC(=O)O,C[C](CC(=O)O)C(C)C + [CH3],84.7
methoxy,COC(C)(C)CC(=O)O,CO[C](C)CC(=O)O + [CH3],85.8
methylsulfonyl,CC(C)(CC(=O)O)S(C)(=O)=O,[CH3] + C[C](CC(=O)O)S(C)(=O)=O,86.1
benzyl,CC(C)(CC(=O)O)Cc1ccccc1,[CH3] + C[C](CC(=O)O)Cc1ccccc1,86.6
ethyl,CCC(C)(C)CC(=O)O,CC[C](C)CC(=O)O + [CH3],86.6
acetoxy,CC(=O)OC(C)(C)CC(=O)O,C[C](CC(=O)O)OC(C)=O + [CH3],88.1
hydroxymethyl,CC(C)(CO)CC(=O)O,[CH3] + C[C](CO)CC(=O)O,88.1
chloro,CC(C)(Cl)CC(=O)O,[CH3] + C[C](Cl)CC(=O)O,88.4
H,CC(C)CC(=O)O,[CH3] + C[CH]CC(=O)O,88.7
trifluoromethyl,CC(C)(CC(=O)O)C(F)(F)F,[CH3] + C[C](CC(=O)O)C(F)(F)F,89.8

Deprotonation enthalpy:

substituent,molecule,product,deprotonation enthalpy (kcal/mol)
nitro,O=C(NC[N+](=O)[O-])OCO,O=C(N[CH-][N+](=O)[O-])OCO,343.0
formyl,O=CCNC(=O)OCO,O=C[CH-]NC(=O)OCO,347.5
acetyl,CC(=O)CNC(=O)OCO,CC(=O)[CH-]NC(=O)OCO,350.4
carboxy,O=C(O)CNC(=O)OCO,O=C(O)[CH-]NC(=O)OCO,354.2
methylsulfonyl,CS(=O)(=O)CNC(=O)OCO,CS(=O)(=O)[CH-]NC(=O)OCO,357.2
methoxycarbonyl,COC(=O)CNC(=O)OCO,COC(=O)[CH-]NC(=O)OCO,357.5
carbamoyl,NC(=O)CNC(=O)OCO,NC(=O)[CH-]NC(=O)OCO,360.0
cyano,N#CCNC(=O)OCO,N#C[CH-]NC(=O)OCO,360.0

substituent,molecule,product,deprotonation enthalpy (kcal/mol)
nitro,O=C(C[N+](=O)[O-])C(O)CCO,O=C(C[N+](=O)[O-])[C-](O)CCO,344.4
formyl,O=CCC(=O)C(O)CCO,O=CCC(=O)[C-](O)CCO,346.2
chloromethyl,O=C(CCCl)C(O)CCO,O=C(CCCl)[C-](O)CCO,347.2
4-aminophenyl,Nc1ccc(CC(=O)C(O)CCO)cc1,Nc1ccc(CC(=O)[C-](O)CCO)cc1,353.1
methoxymethyl,COCCC(=O)C(O)CCO,COCCC(=O)[C-](O)CCO,354.7
H,CC(=O)C(O)CCO,CC(=O)[C-](O)CCO,356.4